Calculated isomers of C9H16N2O (isolated molecules, 298.15 K, ±0.2 kcal/mol):

isomer	enthalpy above the lowest of these (kcal/mol)
NC(=O)[C@H]1CCC[C@H](C2CC2)N1	1.3
NC(=O)[C@H]1CCC[C@@H](C2CC2)N1	0.0